Geometry and vibrations (computed, isolated molecules, Å, at the energy minimum)

**C=C[C@@H](F)OC(=O)c1nc(N(c2nnon2)C(F)F)n[nH]1, C8H6F3N7O3**

27
C=C[C@@H](F)OC(=O)c1nc(N(c2nnon2)C(F)F)n[nH]1
O 0.1294 1.9100 -2.5683
H -0.3992 -1.5277 2.1827
N 0.2790 -0.1301 0.3821
H -3.9778 2.1921 -0.2987
N 4.9266 -1.9680 2.5323
F 0.6883 -2.3197 3.6691
N 3.9530 -1.2387 2.2411
H -2.1750 2.3584 -2.8154
N 3.1797 -3.3245 2.2002
O -1.5059 1.5553 -1.0395
F -2.0132 3.7115 -1.3615
N 2.4043 -0.6020 -0.2605
C -3.7580 2.1474 -1.3568
O 4.4895 -3.2953 2.5398
C 1.4370 -0.7814 0.6263
C 0.4592 -2.1677 2.3543
C -0.2818 1.4049 -1.5572
H 2.3005 0.5953 -1.9335
C -4.6853 1.8611 -2.2649
C -2.3571 2.4446 -1.7470
C 2.8722 -2.0739 2.0370
N 1.8154 0.2438 -1.1252
C 0.5610 0.5064 -0.7433
H -5.7065 1.6575 -1.9806
F 0.1999 -3.3985 1.8581
H -4.4442 1.8246 -3.3186
N 1.6090 -1.5852 1.7480

Harmonic vibrations (cm^-1): 15, 28, 37, 41, 51, 58, 75, 85, 92, 109, 142, 172, 205, 267, 301, 326, 330, 354, 369, 398, 417, 444, 546, 560, 594, 608, 637, 650, 676, 689, 701, 708, 752, 775, 800, 844, 934, 942, 949, 974, 1009, 1030, 1037, 1050, 1063, 1086, 1113, 1121, 1171, 1177, 1212, 1217, 1224, 1311, 1322, 1347, 1366, 1385, 1400, 1422, 1433, 1479, 1490, 1508, 1572, 1589, 1631, 1706, 1795, 3126, 3154, 3173, 3194, 3251, 3652
Zero-point energy: 107.9 kcal/mol
Entropy at 298.15 K (vibrations below 60 cm^-1 counted as 60): 599.3 J/(mol K)
Rotational constants (GHz): 0.700, 0.131, 0.117

**CC(=O)OC(=O)C(=O)CF, C5H5FO4**

15
CC(=O)OC(=O)C(=O)CF
O -1.9984 0.9834 0.9591
H 3.0803 -0.8918 1.3459
H 2.4561 0.4500 2.3483
O 0.6784 -1.3938 0.5194
O 0.1477 0.5991 -1.6405
C -0.9641 0.6528 0.4663
C 2.4643 -0.0007 1.3591
H -2.2337 -1.2883 -1.1220
H -2.9387 0.3125 -1.4135
O 0.2164 0.7119 1.1554
H 2.8542 0.7353 0.6578
C -2.0754 -0.3235 -1.6089
F -1.9237 -0.5049 -2.9522
C 1.0765 -0.3508 0.9495
C -0.8400 0.3088 -1.0236

Harmonic vibrations (cm^-1): 29, 67, 89, 95, 120, 165, 194, 294, 323, 370, 386, 546, 577, 623, 664, 729, 830, 932, 993, 1024, 1033, 1074, 1154, 1214, 1272, 1275, 1412, 1427, 1478, 1480, 1485, 1809, 1823, 1840, 3054, 3068, 3112, 3146, 3189
Zero-point energy: 63.5 kcal/mol
Entropy at 298.15 K (vibrations below 60 cm^-1 counted as 60): 427.3 J/(mol K)
Rotational constants (GHz): 2.341, 0.893, 0.752

**C[Si](C)(C)[C@@]12CCS[C@@]1(CCn1ncnn1)SCN2, C11H21N5S2Si**

40
C[Si](C)(C)[C@@]12CCS[C@@]1(CCn1ncnn1)SCN2
C 5.8497 1.0581 0.1117
H -3.1581 -0.8456 2.3257
H -0.6844 -1.9745 1.7048
N 3.9769 1.3701 -0.6536
S 0.3596 -1.1363 -1.6264
C -3.2024 0.1182 -1.5639
H 2.7101 0.4274 -1.9783
H 0.8183 -1.0731 1.7714
H -3.3587 1.1888 -1.4450
C -1.2163 2.1315 0.5420
C 0.5405 -2.1652 -0.0993
N 4.4351 2.5685 -0.3475
H 1.5894 -2.4199 0.0303
Si -2.4694 -0.7005 -0.0545
C -0.6833 -0.1291 0.5255
H 6.7562 0.5874 0.4437
H -0.0158 -3.0816 -0.2702
H 1.6841 1.4038 0.7155
H -4.5543 -0.7386 1.2511
C -2.5957 -2.5479 -0.3509
H -3.6594 -2.7684 -0.4698
C -3.5492 -0.3531 1.4340
C 1.7259 0.6412 -0.0660
C 2.6385 1.1517 -1.1703
C -0.0026 -1.3647 1.1132
H -2.5813 -0.0345 -2.4447
S -0.4396 1.8782 -1.1640
H 0.0068 1.2305 1.8863
H -0.8840 3.0793 0.9545
N 4.8180 0.3850 -0.3810
N -0.8599 1.0256 1.4017
H -2.2374 -3.1542 0.4810
H -3.6257 0.7092 1.6602
H 2.1844 -0.2536 0.3556
N 5.6398 2.3875 0.1424
H 2.2958 2.1077 -1.5555
H -2.0909 -2.8613 -1.2634
H -4.1745 -0.3486 -1.7451
H -2.2917 2.1611 0.3772
C 0.3056 0.3396 -0.5786

Harmonic vibrations (cm^-1): 22, 28, 50, 70, 95, 118, 142, 163, 171, 183, 190, 198, 205, 213, 228, 240, 241, 248, 262, 278, 300, 337, 366, 371, 408, 450, 460, 514, 559, 572, 640, 667, 686, 690, 693, 702, 714, 722, 724, 773, 782, 783, 793, 808, 849, 862, 866, 872, 892, 894, 916, 960, 968, 1014, 1023, 1045, 1050, 1069, 1079, 1088, 1111, 1154, 1163, 1176, 1178, 1225, 1238, 1240, 1278, 1284, 1285, 1293, 1298, 1309, 1316, 1317, 1326, 1372, 1399, 1419, 1449, 1452, 1456, 1457, 1465, 1472, 1473, 1481, 1491, 1498, 1505, 1510, 1522, 3025, 3027, 3028, 3036, 3044, 3073, 3086, 3093, 3094, 3101, 3101, 3105, 3110, 3126, 3130, 3139, 3145, 3146, 3161, 3294, 3493
Zero-point energy: 205.1 kcal/mol
Entropy at 298.15 K (vibrations below 60 cm^-1 counted as 60): 610.8 J/(mol K)
Rotational constants (GHz): 0.652, 0.173, 0.161

**C[Si](C)(C)[C@@]12CCS[C@]1(CCn1ncnn1)SCN2, C11H21N5S2Si**

40
C[Si](C)(C)[C@@]12CCS[C@]1(CCn1ncnn1)SCN2
N 0.2683 4.1749 3.5081
H 0.6737 2.1049 -1.5362
H 2.5842 -2.7724 -0.3866
C 0.4004 0.5785 1.2272
H -1.9945 1.5888 0.0299
C 2.4572 -1.9226 -1.0572
C 0.9169 -0.6814 0.5404
N -0.9374 -2.1258 -0.2118
H 2.2412 1.2570 2.1640
C -0.2936 -3.0541 0.6837
H -0.6263 0.4044 1.5529
H -2.2143 -0.0671 -3.7742
H 0.6840 -2.8654 -1.9104
H -2.9448 1.4499 -1.4431
C 0.2465 1.4977 -2.3329
N 0.6422 2.1488 3.0756
H -0.8619 -1.1930 -3.8196
H 1.2514 0.1858 3.1804
C -2.3123 0.8951 -0.7467
H -2.2754 -1.5608 -2.8318
C 1.0579 -1.8708 -1.6651
S 2.5999 -0.4109 -0.0865
N -0.4186 2.0863 3.8645
H -1.4121 3.7277 4.7556
H -0.3197 2.1600 -2.9914
H -1.6556 -1.6296 0.3037
C -1.6216 -0.7572 -3.1709
H 0.2751 -3.7900 0.1188
H -2.9459 0.1344 -0.2867
H 1.0761 1.0869 -2.9088
H 3.2432 -1.9367 -1.8083
H 0.4055 1.4089 0.5191
C -0.6223 3.3719 4.1206
C 1.2264 0.9821 2.4402
H -1.0179 -3.5623 1.3139
N 1.0669 3.3754 2.8398
H 1.1222 -1.3176 -2.6027
S 0.8619 -2.0887 1.7375
C 0.0626 -1.1659 -0.6919
Si -0.8898 0.1527 -1.7132

Harmonic vibrations (cm^-1): 16, 32, 41, 58, 75, 104, 122, 123, 137, 143, 148, 164, 187, 196, 204, 211, 230, 245, 269, 282, 302, 318, 348, 376, 387, 424, 473, 513, 553, 591, 637, 688, 689, 696, 702, 706, 716, 722, 724, 763, 768, 774, 810, 823, 829, 852, 864, 868, 880, 895, 922, 943, 988, 1015, 1023, 1046, 1050, 1066, 1075, 1097, 1119, 1142, 1162, 1179, 1194, 1221, 1225, 1247, 1285, 1291, 1294, 1297, 1304, 1314, 1317, 1325, 1364, 1378, 1407, 1421, 1452, 1455, 1460, 1466, 1467, 1476, 1477, 1479, 1486, 1491, 1491, 1495, 1510, 3028, 3030, 3031, 3046, 3049, 3058, 3072, 3091, 3095, 3098, 3103, 3109, 3111, 3123, 3127, 3128, 3132, 3140, 3156, 3294, 3501
Zero-point energy: 204.6 kcal/mol
Entropy at 298.15 K (vibrations below 60 cm^-1 counted as 60): 630.3 J/(mol K)
Rotational constants (GHz): 0.425, 0.211, 0.184

**CC#CCC(=O)O[C@@H](C)Cc1ccc(C#N)cc1, C15H15NO2**

33
CC#CCC(=O)O[C@@H](C)Cc1ccc(C#N)cc1
C -3.6457 0.4919 1.3511
H -2.3654 1.6766 -0.7471
H 0.6675 -2.4658 -2.7285
H 2.1273 1.5072 -2.0689
H -3.7222 1.5786 1.3741
O -1.2309 0.6323 1.3752
C -2.3614 0.0747 0.6709
C 3.6922 -0.4197 0.4837
C -0.9433 0.2161 -1.3921
H 4.5962 -0.5550 1.0744
C 1.6446 0.2136 2.0682
H 3.4960 -1.3458 -0.0534
O -1.2710 -1.0965 2.8183
C -2.2520 0.5915 -0.7562
C -0.7589 -0.0915 2.4022
C 0.5011 -1.4573 -2.3787
H -2.2576 -1.0103 0.6904
C 0.5157 0.5189 2.9468
H 3.8809 0.3607 -0.2514
H -3.0847 0.1769 -1.3270
H -4.5024 0.0950 0.8075
C 2.8141 -0.8977 -2.9723
C 0.0941 1.1425 -1.4781
H 0.3855 1.5976 3.0294
H 0.6820 0.1036 3.9380
H -1.5233 -1.8129 -1.7932
C 2.5655 -0.0698 1.3437
C -0.7260 -1.0833 -1.8520
C 1.5318 -0.5188 -2.4550
H -3.6757 0.1101 2.3687
H -0.0600 2.1484 -1.1132
N 3.8610 -1.1982 -3.3673
C 1.3249 0.7865 -2.0078

Harmonic vibrations (cm^-1): 21, 27, 37, 62, 75, 76, 95, 106, 145, 154, 175, 206, 232, 238, 249, 285, 349, 364, 376, 406, 407, 439, 450, 478, 519, 549, 569, 607, 656, 711, 717, 752, 818, 832, 843, 851, 859, 909, 940, 967, 974, 987, 990, 1041, 1051, 1054, 1073, 1123, 1138, 1164, 1169, 1190, 1199, 1220, 1236, 1243, 1299, 1320, 1326, 1343, 1349, 1392, 1396, 1418, 1418, 1445, 1472, 1483, 1487, 1490, 1497, 1509, 1548, 1614, 1661, 1800, 2278, 2323, 3044, 3047, 3050, 3067, 3078, 3100, 3124, 3125, 3126, 3127, 3142, 3177, 3190, 3207, 3209
Zero-point energy: 166.0 kcal/mol
Entropy at 298.15 K (vibrations below 60 cm^-1 counted as 60): 579.0 J/(mol K)
Rotational constants (GHz): 0.620, 0.312, 0.233

**CC#CCO[P@@](=O)(O)OC, C5H9O4P**

19
CC#CCO[P@@](=O)(O)OC
O -1.9144 -1.7680 -0.8784
C 3.5540 1.5895 -0.2399
C 0.0292 0.4073 1.5639
O 0.1531 -0.7733 -1.5324
C -3.2806 -1.7956 -0.4402
C 1.2889 0.8218 0.9406
O -0.5460 -0.7219 0.8925
H 0.9090 -0.2313 -1.2759
H 0.1991 0.0858 2.5873
H -3.7525 -2.6178 -0.9655
H -3.7722 -0.8575 -0.6840
C 2.3118 1.1596 0.3958
H 3.3674 1.9435 -1.2518
H -0.6810 1.2328 1.5514
H 4.0009 2.4041 0.3264
P -1.0762 -0.4829 -0.5923
O -1.7425 0.8036 -0.7454
H 4.2695 0.7712 -0.2848
H -3.3173 -1.9709 0.6327

Harmonic vibrations (cm^-1): 15, 35, 48, 71, 99, 138, 180, 206, 230, 255, 298, 359, 363, 388, 449, 493, 512, 579, 762, 784, 862, 955, 1029, 1055, 1061, 1073, 1097, 1122, 1167, 1194, 1224, 1297, 1318, 1405, 1422, 1487, 1491, 1492, 1497, 1511, 1518, 2312, 3053, 3059, 3076, 3129, 3132, 3136, 3145, 3175, 3780
Zero-point energy: 90.8 kcal/mol
Entropy at 298.15 K (vibrations below 60 cm^-1 counted as 60): 468.0 J/(mol K)
Rotational constants (GHz): 2.726, 0.635, 0.587